Calculated acidities (gas phase, 298.15 K, ±0.6 kcal/mol):

**CC(C)(C)c1nc2ccc(C(N)=O)cc2[nH]1**

{"ion_formed": "CC(C)(C)c1nc2ccc(C(N)=O)cc2[n-]1", "atom": "N", "deprotonation_enthalpy_kcal_per_mol": 333.6}
{"ion_formed": "CC(C)(C)c1nc2ccc(C([NH-])=O)cc2[nH]1", "atom": "N", "deprotonation_enthalpy_kcal_per_mol": 354.9}

**O=P(O)(O)C1CC(C2CC2)CO1**

{"ion_formed": "O=P([O-])(O)C1CC(C2CC2)CO1", "atom": "O", "deprotonation_enthalpy_kcal_per_mol": 328.3}

**COP(=O)(OC)c1cccc(CC(C)=O)c1**

{"ion_formed": "COP(=O)(OC)c1cccc([CH-]C(C)=O)c1", "atom": "C", "deprotonation_enthalpy_kcal_per_mol": 344.0}
{"ion_formed": "[CH2-]C(=O)Cc1cccc(P(=O)(OC)OC)c1", "atom": "C", "deprotonation_enthalpy_kcal_per_mol": 355.2}